Computed molecules in contact (isolated molecules, best geometry found, against the relaxed molecules far apart, machine-learned potential, ±0.4 kJ/mol):

pair: interaction energy (kJ/mol), closest contact
- C1CO1 with C1CCCC1: -12, H···H 2.37 Å
- N/N=C/[C@@H]1CO1 with S: -17, O···H 2.33 Å
- C[C@@H](CN)CO with Nc1ccccc1: -20, H···N 2.00 Å
- NC(=O)CP with FC(F)F: -22, O···H 2.20 Å
- O=[N+]([O-])CCBr with c1ccoc1: -24, H···O 2.59 Å
- CC(=O)[S@@](C)=O with CC(C)=O: -35, H···O 2.34 Å